## Geometry (calculated, isolated molecules, Å, at the energy minimum)

### N[C@](O)(Cc1ccccc1)OC(F)(F)F, C9H10F3NO2

Rotational constants (GHz): 1.040, 0.415, 0.354

25
N[C@](O)(Cc1ccccc1)OC(F)(F)F C9H10F3NO2
N -2.3683 1.5423 -1.2479
C -1.2356 0.9974 -0.6006
O -0.1730 1.8177 -0.8939
C -1.0219 -0.4612 -0.9993
C 0.2773 -1.0184 -0.4888
C 0.3790 -1.5662 0.7914
C 1.5966 -2.0419 1.2606
C 2.7328 -1.9715 0.4594
C 2.6439 -1.4278 -0.8156
C 1.4212 -0.9565 -1.2860
O -1.4188 0.9019 0.8763
C -1.2050 1.9739 1.6408
F -1.7810 3.0906 1.1742
F -1.7131 1.7320 2.8447
F 0.0931 2.2508 1.8076
H -2.4489 2.5293 -1.0485
H -3.2107 1.0731 -0.9500
H 0.6331 1.3930 -0.5795
H -1.8673 -1.0398 -0.6275
H -1.0438 -0.4817 -2.0869
H -0.4989 -1.6106 1.4206
H 1.6614 -2.4654 2.2528
H 3.6788 -2.3416 0.8278
H 3.5196 -1.3742 -1.4467
H 1.3494 -0.5454 -2.2852

### N[C@](O)(Cc1ccccc1)c1ccc(Cl)cc1, C14H14ClNO

Rotational constants (GHz): 0.639, 0.284, 0.222

31
N[C@](O)(Cc1ccccc1)c1ccc(Cl)cc1 C14H14ClNO
N -0.8678 2.7955 -1.0219
C -0.8222 1.4362 -0.5533
O -2.0940 0.8283 -0.7628
C -0.5114 1.4657 0.9579
C -0.5540 0.1053 1.5946
C -1.7268 -0.3642 2.1891
C -1.7896 -1.6450 2.7324
C -0.6745 -2.4725 2.6904
C 0.5024 -2.0129 2.1065
C 0.5610 -0.7362 1.5624
C 0.2709 0.6979 -1.3114
C 0.0513 -0.5540 -1.8746
C 1.0813 -1.2420 -2.5094
C 2.3393 -0.6648 -2.5776
Cl 3.6286 -1.5160 -3.3612
C 2.5814 0.5906 -2.0329
C 1.5439 1.2645 -1.4038
H -1.0380 2.8032 -2.0198
H -1.6440 3.2717 -0.5793
H -2.1559 0.0502 -0.1980
H -1.2511 2.1194 1.4248
H 0.4687 1.9216 1.0897
H -2.5927 0.2845 2.2378
H -2.7045 -1.9892 3.1939
H -0.7181 -3.4650 3.1154
H 1.3755 -2.6494 2.0750
H 1.4781 -0.3868 1.1059
H -0.9325 -0.9968 -1.8310
H 0.9110 -2.2145 -2.9470
H 3.5658 1.0286 -2.1062
H 1.7178 2.2461 -0.9857

### N[C@](O)(Cc1ccco1)[C@@H]1CO1, C8H11NO3

Rotational constants (GHz): 1.685, 0.737, 0.633

23
N[C@](O)(Cc1ccco1)[C@@H]1CO1 C8H11NO3
N -0.2237 0.0023 -2.7306
C 0.1003 -0.0287 -1.3344
O 1.4006 -0.5622 -1.1409
C -0.9362 -0.9076 -0.6172
C -0.7429 -0.9516 0.8529
C -0.0118 -1.7425 1.6799
C -0.1777 -1.2116 3.0005
C -0.9946 -0.1402 2.8708
O -1.3535 0.0338 1.5714
C 0.0546 1.3972 -0.8167
C 1.2181 2.2699 -0.9434
O 0.8820 1.6616 0.3138
H 0.5004 0.4980 -3.2345
H -0.2580 -0.9393 -3.0997
H 1.6405 -0.3820 -0.2230
H -0.8418 -1.9153 -1.0225
H -1.9345 -0.5360 -0.8468
H 0.5697 -2.5974 1.3821
H 0.2511 -1.5785 3.9157
H -1.4008 0.5676 3.5686
H -0.9331 1.8397 -0.7683
H 2.1180 1.8819 -1.4014
H 1.0732 3.3409 -0.9764

### N[C@](O)(Cc1cccs1)C(F)F, C7H9F2NOS

Rotational constants (GHz): 2.045, 0.437, 0.417

21
N[C@](O)(Cc1cccs1)C(F)F C7H9F2NOS
N -0.3834 1.6498 0.7050
C 0.5375 1.2474 -0.3062
O -0.0358 1.3978 -1.5971
C 0.9812 -0.2034 -0.0721
C -0.1643 -1.1593 0.0244
C -0.6426 -1.7586 1.1591
C -1.7513 -2.6143 0.9150
C -2.0928 -2.6499 -0.4064
S -1.0839 -1.6385 -1.3484
C 1.7530 2.1612 -0.1927
F 2.6165 1.8880 -1.2138
F 1.3838 3.4550 -0.3258
H -1.1523 0.9942 0.7536
H -0.7535 2.5651 0.4862
H 0.6652 1.3339 -2.2541
H 1.6579 -0.4858 -0.8793
H 1.5414 -0.2532 0.8625
H -0.2045 -1.5933 2.1324
H -2.2647 -3.1753 1.6799
H -2.8886 -3.2047 -0.8735
H 2.2808 2.0438 0.7513

### N[C@](O)(Cl)CC=O, C3H6ClNO2

Rotational constants (GHz): 2.920, 1.846, 1.546

13
N[C@](O)(Cl)CC=O C3H6ClNO2
N -1.2951 -0.4667 1.3548
C -0.1413 -0.4157 0.5493
O 0.0610 -1.6573 0.0259
Cl 1.3811 0.0468 1.5907
C -0.2354 0.6888 -0.4910
C 0.8956 0.7055 -1.4834
O 1.6007 -0.2473 -1.7271
H -1.3791 0.3607 1.9265
H -1.2504 -1.2785 1.9564
H 0.7923 -1.5794 -0.6062
H -1.1593 0.5308 -1.0567
H -0.3086 1.6622 -0.0084
H 1.0384 1.6500 -2.0307